Electron affinities of radicals (calculated, gas phase, 298.15 K, from a machine-learned potential, ±0.5 kcal/mol):

radical: anion; electron affinity (kcal/mol)
O=C[CH]OC(=O)OCCl: O=C[CH-]OC(=O)OCCl; 51.9
[CH2]C(=O)NN1CCOC(O)C1: [CH2-]C(=O)NN1CCOC(O)C1; 46.0
CC(=O)[N]N1CCOC(O)C1: CC(=O)[N-]N1CCOC(O)C1; 49.9
CC(=O)NN1CCOC([O])C1: CC(=O)NN1CCOC([O-])C1; 65.5